**Computed bond dissociation enthalpy by substituent (isolated molecules, 298.15 K, from a machine-learned potential, ±0.5 kcal/mol)**

substituent: molecule | product | bond dissociation enthalpy (kcal/mol)
propargyl: C#CCCC(=O)N(C)CCOC | C#CCCC(=O)N([CH2])CCOC + [H] | 92.0
trimethylsilyl: COCCN(C)C(=O)C[Si](C)(C)C | [CH2]N(CCOC)C(=O)C[Si](C)(C)C + [H] | 92.6
formyl: COCCN(C)C(=O)CC=O | [CH2]N(CCOC)C(=O)CC=O + [H] | 93.3
methyl: CCC(=O)N(C)CCOC | [CH2]N(CCOC)C(=O)CC + [H] | 93.5
H: COCCN(C)C(C)=O | [CH2]N(CCOC)C(C)=O + [H] | 93.6
acetoxy: COCCN(C)C(=O)COC(C)=O | [CH2]N(CCOC)C(=O)COC(C)=O + [H] | 96.3

cyano: N#CCOc1cccc(C#N)c1 | N#CCOc1[c]ccc(C#N)c1 + [H] | 113.0
methoxycarbonyl: COC(=O)c1cccc(OCC#N)c1 | COC(=O)c1cc[c]c(OCC#N)c1 + [H] | 113.1
cyclopropyl: N#CCOc1cccc(C2CC2)c1 | N#CCOc1[c]ccc(C2CC2)c1 + [H] | 113.3
methylthio: CSc1cccc(OCC#N)c1 | CSc1cc[c]c(OCC#N)c1 + [H] | 113.3
phenyl: N#CCOc1cccc(-c2ccccc2)c1 | N#CCOc1[c]ccc(-c2ccccc2)c1 + [H] | 113.4
methoxy: COc1cccc(OCC#N)c1 | COc1cc[c]c(OCC#N)c1 + [H] | 113.6
dimethylamino: CN(C)c1cccc(OCC#N)c1 | CN(C)c1cc[c]c(OCC#N)c1 + [H] | 113.8
acetoxy: CC(=O)Oc1cccc(OCC#N)c1 | CC(=O)Oc1cc[c]c(OCC#N)c1 + [H] | 114.1

H: COCNC(=O)c1ccccc1 | COCNC(=O)c1[c]cccc1 + [H] | 110.6
hydroxymethyl: COCNC(=O)c1cccc(CO)c1 | COCNC(=O)c1[c]ccc(CO)c1 + [H] | 110.9
phenyl: COCNC(=O)c1cccc(-c2ccccc2)c1 | COCNC(=O)c1[c]ccc(-c2ccccc2)c1 + [H] | 111.0
cyclopropyl: COCNC(=O)c1cccc(C2CC2)c1 | COCNC(=O)c1[c]ccc(C2CC2)c1 + [H] | 111.0
methylthio: COCNC(=O)c1cccc(SC)c1 | COCNC(=O)c1[c]ccc(SC)c1 + [H] | 111.4
chloro: COCNC(=O)c1cccc(Cl)c1 | COCNC(=O)c1[c]ccc(Cl)c1 + [H] | 111.5
hydroxy: COCNC(=O)c1cccc(O)c1 | COCNC(=O)c1[c]ccc(O)c1 + [H] | 111.8
carboxy: COCNC(=O)c1cccc(C(=O)O)c1 | COCNC(=O)c1[c]ccc(C(=O)O)c1 + [H] | 115.2